Effects of one substituent (calculated, gas phase)

**Length of the C#C bond**

substituent: molecule, length of the C#C bond (Å)
- hydroxy: OC#CCC1CCC1, 1.203
- H: C#CCC1CCC1, 1.206
- methoxymethyl: COCC#CCC1CCC1, 1.207
- cyano: N#CC#CCC1CCC1, 1.209
- 4-aminophenyl: Nc1ccc(C#CCC2CCC2)cc1, 1.210
- ethynyl: C#CC#CCC1CCC1, 1.211

**Length of the C-C bond**

substituent: molecule, length of the C-C bond (Å)
- nitro: O=C=C(S)C[N+](=O)[O-], 1.478
- carboxy: O=C=C(S)CC(=O)O, 1.495
- dimethylamino: CN(C)CC(S)=C=O, 1.501
- H: CC(S)=C=O, 1.502
- acetamido: CC(=O)NCC(S)=C=O, 1.503
- 4-pyridyl: O=C=C(S)Cc1ccncc1, 1.509
- 4-nitrophenyl: O=C=C(S)Cc1ccc([N+](=O)[O-])cc1, 1.509

**Length of the C:C bond**

substituent: molecule, length of the C:C bond (Å)
- hydroxy: COc1nc(O)c[nH]1, 1.359
- trifluoromethyl: COc1nc(C(F)(F)F)c[nH]1, 1.359
- chloro: COc1nc(Cl)c[nH]1, 1.359
- bromo: COc1nc(Br)c[nH]1, 1.359
- H: COc1ncc[nH]1, 1.360
- carboxy: COc1nc(C(=O)O)c[nH]1, 1.360
- nitro: COc1nc([N+](=O)[O-])c[nH]1, 1.361
- methylsulfonyl: COc1nc(S(C)(=O)=O)c[nH]1, 1.361
- ethyl: CCc1c[nH]c(OC)n1, 1.361
- cyclopropyl: COc1nc(C2CC2)c[nH]1, 1.362
- acetoxy: COc1nc(OC(C)=O)c[nH]1, 1.362
- methoxy: COc1c[nH]c(OC)n1, 1.362
- tert-butyl: COc1nc(C(C)(C)C)c[nH]1, 1.362
- isopropyl: COc1nc(C(C)C)c[nH]1, 1.362
- methylthio: COc1nc(SC)c[nH]1, 1.363
- cyano: COc1nc(C#N)c[nH]1, 1.365
- acetyl: COc1nc(C(C)=O)c[nH]1, 1.366
- ethynyl: C#Cc1c[nH]c(OC)n1, 1.366
- vinyl: C=Cc1c[nH]c(OC)n1, 1.366
- formyl: COc1nc(C=O)c[nH]1, 1.367